Bond dissociation enthalpies of C=CCC(Br)=NO (computed, isolated molecules, 298.15 K, ±1.8 kJ/mol):

bond  radicals formed                          bond dissociation enthalpy (kJ/mol)
C-H   [CH]=CCC(Br)=NO + [H] (hydrogen atom)    469
C-H   C=[C]CC(Br)=NO + [H] (hydrogen atom)     457
C-C   [CH]=C (vinyl radical) + [CH2]C(Br)=NO   371
O-H   C=CCC(Br)=N[O] + [H] (hydrogen atom)     363
C-C   [CH2]C=C (allyl radical) + ON=[C]Br      356
C-H   C=C[CH]C(Br)=NO + [H] (hydrogen atom)    328
C-Br  C=CC[C]=NO + [Br] (bromine atom)         318
N-O   C=CCC(=[N])Br + [OH] (hydroxyl radical)  255